## Electron affinities of radicals, computed (gas phase, 298.15 K, machine-learned potential, ±0.03 eV)

radical: anion, electron affinity (eV)
- CC(C)(C)CC([O])CCc1ccccc1: CC(C)(C)CC([O-])CCc1ccccc1, 2.373